## Computed reaction thermochemistry (gas phase, 298.15 K, ±3 kJ/mol)

{"reaction": "FC(F)(F)c1cnns1 + C -> Cc1cnns1 + FC(F)F", "reaction_enthalpy_kj_per_mol": -3.6}
{"reaction": "FC(F)(F)c1cnns1 + O[N+](=O)[O-] -> O=[N+]([O-])c1nnsc1C(F)(F)F + O", "reaction_enthalpy_kj_per_mol": -70.9}
{"reaction": "FC(F)(F)c1cnns1 + ClCl -> FC(F)(F)c1snnc1Cl + Cl", "reaction_enthalpy_kj_per_mol": -101.9}